Calculated conformers (isolated molecules, atoms numbered as in the SMILES, hydrogens last, from a machine-learned potential, ±0.1 kcal/mol)

NS(=O)(=O)[C@@H]1C[C@H](C(=O)Nc2ccccc2)NCN1:

conformer: shape | ΔE (kcal/mol)
- 1: H20-N1-S2-O3 4°; N1-S2-C5-C6 -71°; C6-C7-C8-O9 30°; C7-C8-N10-C11 -177°; C8-N10-C11-C12 -3°; S2 on C5 equatorial; C8 on C7 equatorial; hydrogen bond N10-H···N17 2.14 Å | 0.00
- 2: H20-N1-S2-O3 129°; N1-S2-C5-C6 171°; C6-C7-C8-O9 31°; C7-C8-N10-C11 -178°; C8-N10-C11-C12 -4°; S2 on C5 equatorial; C8 on C7 equatorial; hydrogen bond N10-H···N17 2.14 Å | 0.77
- 3: H20-N1-S2-O3 -10°; N1-S2-C5-C6 54°; C6-C7-C8-O9 84°; C7-C8-N10-C11 175°; C8-N10-C11-C12 6°; S2 on C5 equatorial; C8 on C7 equatorial; hydrogen bond N10-H···N17 2.15 Å | 1.46
- 4: H20-N1-S2-O3 -130°; N1-S2-C5-C6 -66°; C6-C7-C8-O9 66°; C7-C8-N10-C11 179°; C8-N10-C11-C12 -3°; hydrogen bond N10-H···N17 2.06 Å | 1.67

NC(=O)[C@@H]1SCC[C@@]2(/C=C\C3CCCCC3)COCC[C@@H]12:

- 1: H22-N1-C2-O3 2°; N1-C2-C4-S5 9°; C7-C8-C9-C10 47°; C9-C10-C11-C12 -112° | 0.00
- 2: H22-N1-C2-O3 168°; N1-C2-C4-S5 51°; C7-C8-C9-C10 -63°; C9-C10-C11-C12 124° | 1.02
- 3: H22-N1-C2-O3 7°; N1-C2-C4-S5 -9°; C7-C8-C9-C10 11°; C9-C10-C11-C12 118° | 2.12
- 4: H22-N1-C2-O3 -166°; N1-C2-C4-S5 -153°; C7-C8-C9-C10 171°; C9-C10-C11-C12 -110° | 3.16
- 5: H22-N1-C2-O3 7°; N1-C2-C4-S5 14°; C7-C8-C9-C10 180°; C9-C10-C11-C12 118° | 4.48

NC(=O)[C@@H]1SCC[C@@]2(/C=C\C3CCCCC3)COCC[C@H]12:

- 1: H22-N1-C2-O3 7°; N1-C2-C4-S5 3°; C7-C8-C9-C10 61°; C9-C10-C11-C12 -128°; C2 on C4 axial; C9 on C8 axial; C17 on C8 equatorial; C20 on C21 equatorial; C7 on C8 equatorial; C9 on C8 axial; C4 on C21 equatorial; C10 on C11 equatorial | 0.00
- 2: H22-N1-C2-O3 0°; N1-C2-C4-S5 113°; C7-C8-C9-C10 124°; C9-C10-C11-C12 -126°; C2 on C4 axial; C9 on C8 axial; C17 on C8 equatorial; C20 on C21 equatorial; C7 on C8 equatorial; C9 on C8 axial; C4 on C21 equatorial; C10 on C11 equatorial | 8.12
- 3: H22-N1-C2-O3 179°; N1-C2-C4-S5 13°; C7-C8-C9-C10 49°; C9-C10-C11-C12 122° | 9.78
- 4: H22-N1-C2-O3 178°; N1-C2-C4-S5 13°; C7-C8-C9-C10 50°; C9-C10-C11-C12 122° | 9.86
- 5: H22-N1-C2-O3 0°; N1-C2-C4-S5 -141°; C7-C8-C9-C10 76°; C9-C10-C11-C12 83°; C2 on C4 axial; C9 on C8 axial; C17 on C8 equatorial; C20 on C21 equatorial; C7 on C8 equatorial; C9 on C8 axial; C4 on C21 equatorial; C10 on C11 equatorial | 10.22

NC(=O)[C@@H]1SCC[C@]2(/C=C/C3CCCCC3)COCC[C@@H]12:

- 1: H22-N1-C2-O3 11°; N1-C2-C4-S5 40°; C7-C8-C9-C10 35°; C9-C10-C11-C12 -113° | 0.00
- 2: H22-N1-C2-O3 160°; N1-C2-C4-S5 40°; C7-C8-C9-C10 35°; C9-C10-C11-C12 4° | 0.37
- 3: H22-N1-C2-O3 -167°; N1-C2-C4-S5 -87°; C7-C8-C9-C10 32°; C9-C10-C11-C12 8° | 0.69
- 4: H22-N1-C2-O3 10°; N1-C2-C4-S5 49°; C7-C8-C9-C10 -23°; C9-C10-C11-C12 4° | 3.70
- 5: H22-N1-C2-O3 167°; N1-C2-C4-S5 49°; C7-C8-C9-C10 -20°; C9-C10-C11-C12 117° | 4.01

C#C[C@@]12CC[C@@H](B(O)O/C=N\O)C[C@]1(/C=C\c1conc1N)CC2:

- 1: C5-C6-B7-O8 -11°; C6-B7-O8-H31 -176°; C6-B7-O9-C10 13°; B7-O9-C10-N11 64°; C10-N11-O12-H33 177° | 0.00
- 2: C5-C6-B7-O8 0°; C6-B7-O8-H31 -164°; C6-B7-O9-C10 -170°; B7-O9-C10-N11 -52°; C10-N11-O12-H33 -176°; hydrogen bond O8-H···O12 1.91 Å | 3.17
- 3: C5-C6-B7-O8 131°; C6-B7-O8-H31 165°; C6-B7-O9-C10 169°; B7-O9-C10-N11 52°; C10-N11-O12-H33 176°; hydrogen bond O8-H···O12 1.90 Å | 3.38
- 4: C5-C6-B7-O8 27°; C6-B7-O8-H31 161°; C6-B7-O9-C10 176°; B7-O9-C10-N11 52°; C10-N11-O12-H33 176°; hydrogen bond O8-H···O12 1.95 Å | 4.14
- 5: C5-C6-B7-O8 60°; C6-B7-O8-H31 -164°; C6-B7-O9-C10 -169°; B7-O9-C10-N11 -52°; C10-N11-O12-H33 -176°; hydrogen bond O8-H···O12 1.92 Å | 4.34

NN(C(=O)O)/C(=C/c1ncnc2c1NCN2)n1cnnn1:

- 1: H22-N1-N2-C3 -96°; N1-N2-C3-O4 162°; N2-C3-O5-H24 6°; N1-N2-C6-C7 133°; C6-C7-C8-N9 136°; hydrogen bond N14-H···O4 2.27 Å | 0.00
- 2: H22-N1-N2-C3 132°; N1-N2-C3-O4 173°; N2-C3-O5-H24 3°; N1-N2-C6-C7 142°; C6-C7-C8-N9 64°; hydrogen bond N1-H···N21 2.20 Å; hydrogen bond N14-H···O4 2.28 Å | 0.33
- 3: H22-N1-N2-C3 -50°; N1-N2-C3-O4 173°; N2-C3-O5-H24 180°; N1-N2-C6-C7 -45°; C6-C7-C8-N9 138°; hydrogen bond N14-H···N21 2.20 Å | 2.15
- 4: H22-N1-N2-C3 70°; N1-N2-C3-O4 -11°; N2-C3-O5-H24 -178°; N1-N2-C6-C7 133°; C6-C7-C8-N9 21° | 3.53
- 5: H22-N1-N2-C3 -68°; N1-N2-C3-O4 2°; N2-C3-O5-H24 -178°; N1-N2-C6-C7 46°; C6-C7-C8-N9 -22° | 4.45